Conformers, computed (gas phase, atoms numbered as in the SMILES, hydrogens last, machine-learned potential, ±0.004 eV):

**CN([C@@]12CCC[C@@H]1N(C=O)C2)[C@@]1(NN)C[C@@]2(C#N)C[C@H]2O1**

conformer  shape                                                                                                 ΔE (eV)
1          C1-N2-C3-C4 70°; C7-N8-C9-O10 -19°; C1-N2-C12-N13 65°; N2-C12-N13-N14 48°; C12-N13-N14-H36 -24°       0.000
2          C1-N2-C3-C4 -141°; C7-N8-C9-O10 -18°; C1-N2-C12-N13 68°; N2-C12-N13-N14 48°; C12-N13-N14-H36 93°      0.060
3          C1-N2-C3-C4 -71°; C7-N8-C9-O10 154°; C1-N2-C12-N13 170°; N2-C12-N13-N14 -179°; C12-N13-N14-H36 -40°   0.061
4          C1-N2-C3-C4 -66°; C7-N8-C9-O10 -18°; C1-N2-C12-N13 -176°; N2-C12-N13-N14 79°; C12-N13-N14-H36 52°     0.105
5          C1-N2-C3-C4 -180°; C7-N8-C9-O10 158°; C1-N2-C12-N13 146°; N2-C12-N13-N14 -169°; C12-N13-N14-H36 -85°  0.113

**CN([C@@H]1[C@@H](C(F)F)[C@H](Br)CCC[C@H]1O)[C@]12CCCN[C@H]1N2**

conformer  shape                                                                                                                                          ΔE (eV)
1          C1-N2-C3-C4 85°; C3-C4-C5-F6 92°; C12-C13-O14-H36 169°; C1-N2-C15-C16 -75°; hydrogen bond O14-H···N21 1.90 Å                                   0.000
2          C1-N2-C3-C4 75°; C3-C4-C5-F6 -75°; C12-C13-O14-H36 -64°; C1-N2-C15-C16 68°                                                                     0.074
3          C1-N2-C3-C4 75°; C3-C4-C5-F6 -74°; C12-C13-O14-H36 59°; C1-N2-C15-C16 66°                                                                      0.135
4          C1-N2-C3-C4 -68°; C3-C4-C5-F6 64°; C12-C13-O14-H36 144°; C1-N2-C15-C16 56°; hydrogen bond O14-H···N2 2.04 Å; hydrogen bond N21-H···O14 2.24 Å  0.155
5          C1-N2-C3-C4 76°; C3-C4-C5-F6 44°; C12-C13-O14-H36 -59°; C1-N2-C15-C16 70°                                                                      0.177

**CN([C@H]1C[C@H](P(C)C)C1)[C@@H]1CCCO1**

conformer  shape                                                   ΔE (eV)
1          C1-N2-C3-C4 -171°; C4-C5-P6-C7 80°; C1-N2-C10-C11 68°   0.000
2          C1-N2-C3-C4 -170°; C4-C5-P6-C7 -62°; C1-N2-C10-C11 60°  0.020
3          C1-N2-C3-C4 -168°; C4-C5-P6-C7 -43°; C1-N2-C10-C11 61°  0.108
4          C1-N2-C3-C4 -66°; C4-C5-P6-C7 -41°; C1-N2-C10-C11 59°   0.112
5          C1-N2-C3-C4 -57°; C4-C5-P6-C7 -165°; C1-N2-C10-C11 58°  0.140

**CN([C@@H]1C[C@@H](S(N)(=O)=O)[C@H]1COc1ccnnn1)C(F)(F)F**

conformer  shape                                                                                                                               ΔE (eV)
1          C1-N2-C3-C4 74°; C4-C5-S6-N7 -70°; C5-S6-N7-H30 -115°; C5-C10-C11-O12 -74°; C10-C11-O12-C13 -76°                                    0.000
2          C1-N2-C3-C4 157°; C4-C5-S6-N7 179°; C5-S6-N7-H30 135°; C5-C10-C11-O12 -68°; C10-C11-O12-C13 -77°                                    0.006
3          C1-N2-C3-C4 161°; C4-C5-S6-N7 -80°; C5-S6-N7-H30 125°; C5-C10-C11-O12 68°; C10-C11-O12-C13 -162°                                    0.037
4          C1-N2-C3-C4 160°; C4-C5-S6-N7 -163°; C5-S6-N7-H30 147°; C5-C10-C11-O12 -110°; C10-C11-O12-C13 92°; hydrogen bond N7-H···N18 2.14 Å  0.072
5          C1-N2-C3-C4 -61°; C4-C5-S6-N7 -72°; C5-S6-N7-H30 121°; C5-C10-C11-O12 177°; C10-C11-O12-C13 79°                                     0.075